Bond lengths and angles, calculated (isolated molecules, atoms numbered as in the SMILES, hydrogens last)

NCCN(C=O)CC1CCC1

bond: length (Å)
N1-C2: 1.457
C2-C3: 1.519
C3-N4: 1.450
N4-C5: 1.355
C5=O6: 1.217
N4-C7: 1.458
C7-C8: 1.515
C8-C9: 1.544
C9-C10: 1.544
C10-C11: 1.543
C11-C8: 1.548

angle: value (degrees)
N1-C2-C3: 109.3
C2-C3-N4: 113.1
C3-N4-C5: 121.0
C3-N4-C7: 120.9
C5-N4-C7: 117.8
N4-C5-O6: 124.3
N4-C7-C8: 114.4
C7-C8-C9: 117.1
C7-C8-C11: 120.9
C9-C8-C11: 87.9
C8-C9-C10: 88.2
C9-C10-C11: 88.1
C10-C11-C8: 88.0

NCCN(C=O)CCC(=O)O

bond: length (Å)
N1-C2: 1.470
C2-C3: 1.521
C3-N4: 1.454
N4-C5: 1.358
C5=O6: 1.216
N4-C7: 1.450
C7-C8: 1.527
C8-C9: 1.517
C9=O10: 1.204
C9-O11: 1.332

angle: value (degrees)
N1-C2-C3: 111.7
C2-C3-N4: 113.8
C3-N4-C5: 117.6
C3-N4-C7: 120.3
C5-N4-C7: 121.0
N4-C5-O6: 123.9
N4-C7-C8: 113.7
C7-C8-C9: 110.0
C8-C9-O10: 121.7
C8-C9-O11: 116.4
O10-C9-O11: 121.9

NCCN(C=O)CCF

bond: length (Å)
N1-C2: 1.458
C2-C3: 1.520
C3-N4: 1.452
N4-C5: 1.354
C5=O6: 1.218
N4-C7: 1.451
C7-C8: 1.510
C8-F9: 1.395

angle: value (degrees)
N1-C2-C3: 109.6
C2-C3-N4: 113.5
C3-N4-C5: 121.4
C3-N4-C7: 120.6
C5-N4-C7: 117.8
N4-C5-O6: 124.0
N4-C7-C8: 113.3
C7-C8-F9: 109.9

NCCN(C=O)CCN

bond: length (Å)
N1-C2: 1.449
C2-C3: 1.527
C3-N4: 1.451
N4-C5: 1.352
C5=O6: 1.218
N4-C7: 1.455
C7-C8: 1.522
C8-N9: 1.462

angle: value (degrees)
N1-C2-C3: 115.9
C2-C3-N4: 114.2
C3-N4-C5: 121.0
C3-N4-C7: 120.1
C5-N4-C7: 117.9
N4-C5-O6: 124.7
N4-C7-C8: 113.6
C7-C8-N9: 111.5

NCCN(C=O)Cc1ccc(F)cc1

bond: length (Å)
N1-C2: 1.450
C2-C3: 1.530
C3-N4: 1.448
N4-C5: 1.354
C5=O6: 1.217
N4-C7: 1.457
C7-C8: 1.510
C8:C9: 1.398
C9:C10: 1.389
C10:C11: 1.384
C11-F12: 1.342
C11:C13: 1.381
C13:C14: 1.391
C14:C8: 1.392

angle: value (degrees)
N1-C2-C3: 115.9
C2-C3-N4: 114.0
C3-N4-C5: 121.2
C3-N4-C7: 119.9
C5-N4-C7: 118.9
N4-C5-O6: 125.1
N4-C7-C8: 114.0
C7-C8-C9: 120.1
C7-C8-C14: 120.9
C9-C8-C14: 119.0
C8-C9-C10: 120.7
C9-C10-C11: 118.6
C10-C11-F12: 118.8
C10-C11-C13: 122.3

NCN(C=O)CCO

bond: length (Å)
N1-C2: 1.464
C2-N3: 1.446
N3-C4: 1.355
C4=O5: 1.218
N3-C6: 1.455
C6-C7: 1.522
C7-O8: 1.406

angle: value (degrees)
N1-C2-N3: 110.6
C2-N3-C4: 116.9
C2-N3-C6: 120.9
C4-N3-C6: 120.8
N3-C4-O5: 124.2
N3-C6-C7: 113.5
C6-C7-O8: 112.8